Isomers (computed, gas phase, 298.15 K, from a machine-learned potential, ±0.009 eV)

**C11H15FO3**

isomer: enthalpy above the lowest of these (eV)
- COC[C@@H](O)[C@@H](O)Cc1ccc(F)cc1: 0.028
- COC[C@@H](O)[C@H](O)Cc1ccc(F)cc1: 0.000

**C6H7NO3**

- N#C[C@@H]1C[C@H](CO)C(=O)O1: 0.041
- N#C[C@@H]1C[C@@H](CO)C(=O)O1: 0.000

**C8H12O2**

- C1C[C@@H]2[C@@H](O1)O[C@H]1CC[C@H]21: 1.702
- C1C[C@@H]2[C@@H](O1)O[C@@H]1CC[C@@H]21: 1.152
- C1C[C@@H]2[C@H](O1)O[C@@H]1CC[C@@H]21: 0.308
- C1C[C@@H]2[C@@H](O1)O[C@@H]1CC[C@H]21: 0.000